## Bonds broken and formed (calculated, gas phase, 298.15 K, bond dissociation enthalpies in kcal/mol, from a machine-learned potential, ±0.6 kcal/mol)

C=C(C)COC(=O)OCNC(C)=O + hydrogen chloride (Cl) -> C=C(C)CCl + CC(=O)NCOC(=O)O: ΔH 0.2 kcal/mol
  broken: C-O in C=C(C)COC(=O)OCNC(C)=O 77.2, Cl-H in hydrogen chloride (Cl) 103.0
  formed: C-Cl in C=C(C)CCl 71.3, O-H in CC(=O)NCOC(=O)O 108.7

C=C(C)COC(=O)OCc1ccc(Cl)cc1 + ammonia (N) -> C=C(C)COC(=O)OCc1ccc(N)cc1 + hydrogen chloride (Cl): ΔH -3.2 kcal/mol
  broken: C-Cl in C=C(C)COC(=O)OCc1ccc(Cl)cc1 97.0, N-H in ammonia (N) 107.2
  formed: C-N in C=C(C)COC(=O)OCc1ccc(N)cc1 104.4, Cl-H in hydrogen chloride (Cl) 103.0

C=CCOC(=O)OCN + hydrogen chloride (Cl) -> C=CC(Cl)OC(=O)OCN + hydrogen ([H][H]): ΔH 14.2 kcal/mol
  broken: C-H in C=CCOC(=O)OCN 83.3, Cl-H in hydrogen chloride (Cl) 103.0
  formed: C-Cl in C=CC(Cl)OC(=O)OCN 68.0, H-H in hydrogen ([H][H]) 104.1